Computed heats of reaction (isolated molecules, 298.15 K, machine-learned potential, ±0.03 eV):

reaction: type, reaction enthalpy (eV), Gibbs energy of reaction (eV), log10 K
- C#CC(Cl)C(N)CC#N + Cl → C#CCC(N)CC#N + ClCl: reverse of the chlorination of a saturated carbon, 1.154, 1.124, -19.0
- C#CCC(N)C(Cl)C#N + Cl → C#CCC(N)CC#N + ClCl: reverse of the chlorination of a saturated carbon, 1.066, 1.036, -17.5
- C#CCC(N)C(Cl)C=C + Cl → C#CCC(N)CC=C + ClCl: reverse of the chlorination of a saturated carbon, 1.314, 1.278, -21.6
- C#CCC(N)CC(C)O → C#CCC(N)CC=C + O: reverse of the addition of water to the C=C bond, 0.641, 0.129, -2.2
- C#CCC(N)CC(O)C#N → C#CCC(N)CC=O + C#N: reverse of the addition of hydrogen cyanide to the carbonyl group, 0.615, 0.118, -2.0
- C#CCC + NCCC=O → C#CCC(N)CC=O + C: reverse of the exchange of groups with methane, -0.273, -0.176, 3.0
- C#CCCN + CCCC → C#CCC(N)CCC + C: reverse of the exchange of groups with methane, -0.259, -0.178, 3.0
- C#CCC(N)(Cl)CCC + Cl → C#CCC(N)CCC + ClCl: reverse of the chlorination of a saturated carbon, 1.558, 1.514, -25.6